## Reaction enthalpies from bond strengths (computed, gas phase, 298.15 K, bond dissociation enthalpies in kcal/mol, machine-learned potential, ±0.5 kcal/mol)

C=C(OC(C)=O)C1CO1 + C → CC(C)=O + C=C(O)C1CO1: ΔH 6.8 kcal/mol
  broken: C-O in C=C(OC(C)=O)C1CO1 72.5, C-H in C 104.7
  formed: C-C in CC(C)=O 84.2, O-H in C=C(O)C1CO1 86.2